**Bonds broken and formed (calculated, gas phase, 298.15 K, bond dissociation enthalpies in kJ/mol, ±2 kJ/mol)**

CC(N)C(=O)NCc1ccccc1 + F -> NC(F)C(=O)NCc1ccccc1 + C; broken C-C in CC(N)C(=O)NCc1ccccc1 328.2, F-H in F 570.3; formed C-F in NC(F)C(=O)NCc1ccccc1 437.4, C-H in C 438.0; ΔH 898.5 - 875.4 = 23.1 kJ/mol